Conformers of CO[C@@]1(S(C)(=O)=O)CC[C@H](C(=O)O)C[C@@H](CO)N1 (computed, isolated molecules, atoms numbered as in the SMILES, hydrogens last, ±0.4 kJ/mol)

conformer: shape | relative energy (kJ/mol)
1: C1-O2-C3-S4 87°; O2-C3-S4-C5 50°; C9-C10-C11-O12 16°; C10-C11-O13-H30 -177°; C14-C15-C16-O17 64° | 0.0
2: C1-O2-C3-S4 86°; O2-C3-S4-C5 47°; C9-C10-C11-O12 107°; C10-C11-O13-H30 179°; C14-C15-C16-O17 177°; hydrogen bond N18-H···O17 2.24 Å | 3.0
3: C1-O2-C3-S4 -78°; O2-C3-S4-C5 -48°; C9-C10-C11-O12 108°; C10-C11-O13-H30 179°; C14-C15-C16-O17 179° | 11.5
4: C1-O2-C3-S4 85°; O2-C3-S4-C5 42°; C9-C10-C11-O12 111°; C10-C11-O13-H30 180°; C14-C15-C16-O17 -58°; hydrogen bond N18-H···O6 2.30 Å | 12.9
5: C1-O2-C3-S4 -173°; O2-C3-S4-C5 -14°; C9-C10-C11-O12 -131°; C10-C11-O13-H30 179°; C14-C15-C16-O17 56° | 19.1